## Calculated enthalpies of homolysis of CC(O)[Si](C)(C)C (isolated molecules, 298.15 K, ±0.4 kcal/mol)

bond: radicals formed, enthalpy of homolysis (kcal/mol)
C-C: methyl radical ([CH3]) + C[Si](C)(C)[CH]O, 80.7
C-O: C[CH][Si](C)(C)C + hydroxyl radical ([OH]), 88.5
C-Si: C[CH]O + C[Si](C)C, 81.3
C-Si: CC(O)[Si](C)C + methyl radical ([CH3]), 93.0
C-H: [CH2]C(O)[Si](C)(C)C + hydrogen atom ([H]), 98.5
C-H: C[C](O)[Si](C)(C)C + hydrogen atom ([H]), 88.4
O-H: CC([O])[Si](C)(C)C + hydrogen atom ([H]), 94.2
C-H: [CH2][Si](C)(C)C(C)O + hydrogen atom ([H]), 101.5